Tautomers, calculated (isolated molecules, 298.15 K, ±0.02 eV)

tautomer A: tautomer B | ΔH (A to B) (eV) | ΔG (A to B) (eV) | B at equilibrium (%)
CC(=O)c1cc(S(C)(=O)=O)[nH]n1: C=C(O)c1cc(S(C)(=O)=O)n[nH]1 | 0.493 | 0.519 | <1
CC(=O)c1cc(S(C)(=O)=O)[nH]n1: CC(=O)C1C=C(S(C)(=O)=O)N=N1 | 1.408 | 1.400 | <1
CC(=O)c1cc(S(C)(=O)=O)[nH]n1: C=C(O)c1cc(S(C)(=O)=O)[nH]n1 | 0.450 | 0.484 | <1
CC(=O)c1cc(S(C)(=O)=O)[nH]n1: CC(O)=C1C=C(S(C)(=O)=O)N=N1 | 0.907 | 0.925 | <1
CC(=O)c1cc(S)n[nH]1: C=C(O)C1=NNC(=S)C1 | 0.758 | 0.813 | <1
CC(=O)c1cc(S)n[nH]1: CC(=O)c1cc(S)[nH]n1 | 0.032 | 0.031 | 23
CC(=O)c1cc(S)n[nH]1: CC(=O)C1=NNC(=S)C1 | 0.399 | 0.408 | <1
CC(=O)c1cc(S)n[nH]1: C=C(O)C1=NN=C(S)C1 | 1.124 | 1.173 | <1
CC(=O)c1cc([N+](=O)[O-])[nH]n1: CC(=O)c1cc([N+](=O)[O-])n[nH]1 | -0.045 | -0.047 | 86
CC(=O)c1cc([N+](=O)[O-])[nH]n1: CC(=O)C1=CC(=[N+]([O-])O)N=N1 | 1.094 | 1.104 | <1
CC(=O)c1cc([N+](=O)[O-])[nH]n1: CC(=O)C1=CC([N+](=O)[O-])N=N1 | 1.419 | 1.399 | <1
CC(=O)c1cc([N+](=O)[O-])[nH]n1: C=C(O)C1=CC([N+](=O)[O-])N=N1 | 1.745 | 1.754 | <1
CC(C)(C)c1cc(-c2ccccc2)[nH]n1: CC(C)(C)c1cc(-c2ccccc2)n[nH]1 | -0.019 | -0.019 | 68